Isomers (computed, gas phase, 298.15 K, ±1 kJ/mol)

C7H9NO

| isomer | relative enthalpy (kJ/mol) |
| --- | --- |
| CO[C@H]1C[C@H]1/C=C\C#N | 0 |
| CO[C@H]1C[C@H]1/C=C/C#N | 3 |
| CO[C@H]1C[C@@H]1/C=C/C#N | 4 |
| CO[C@H]1C[C@@H]1/C=C\C#N | 9 |

C18H32OS2

| isomer | relative enthalpy (kJ/mol) |
| --- | --- |
| CC(C)(C)[C@]12CCS[C@H]1SC[C@@H](CC[C@@H]1CCCOC1)C2 | 0 |
| CC(C)(C)[C@]12CCS[C@H]1SC[C@@H](CC[C@H]1CCCOC1)C2 | 4 |
| CC(C)(C)[C@]12CCS[C@H]1SC[C@H](CC[C@H]1CCCOC1)C2 | 7 |
| CC(C)(C)[C@]12CCS[C@H]1SC[C@H](CC[C@@H]1CCCOC1)C2 | 9 |